Calculated reaction enthalpies from bond strengths (gas phase, 298.15 K, bond dissociation enthalpies in kJ/mol, machine-learned potential, ±2 kJ/mol)

OC1CCCC(Br)C1 + hydrogen chloride, Cl → ClC1CCCC(Br)C1 + water, O; broken C-O in OC1CCCC(Br)C1 399.3, Cl-H in hydrogen chloride, Cl 431.1; formed C-Cl in ClC1CCCC(Br)C1 356.7, O-H in water, O 496.4; ΔH 830.4 - 853.1 = -22.7 kJ/mol

C#Cc1ccnc(N)n1 + hydrogen bromide, Br → C#Cc1ccnc(Br)n1 + ammonia, N; broken C-N in C#Cc1ccnc(N)n1 467.4, Br-H in hydrogen bromide, Br 364.7; formed C-Br in C#Cc1ccnc(Br)n1 324.3, N-H in ammonia, N 448.6; ΔH 832.1 - 772.9 = 59.2 kJ/mol